## Bonds broken and formed (computed, gas phase, 298.15 K, bond dissociation enthalpies in kJ/mol, from a machine-learned potential, ±2 kJ/mol)

O=C(S)C1CO1 + chloromethane, CCl -> CSC(=O)C1CO1 + hydrogen chloride, Cl; broken S-H in O=C(S)C1CO1 371, C-Cl in chloromethane, CCl 350; formed S-C in CSC(=O)C1CO1 324, H-Cl in hydrogen chloride, Cl 431; ΔH 721 - 755 = -34 kJ/mol

CCc1cscc1F + hydrogen bromide, Br -> CC(Br)c1cscc1F + hydrogen, [H][H]; broken C-H in CCc1cscc1F 367, Br-H in hydrogen bromide, Br 365; formed C-Br in CC(Br)c1cscc1F 243, H-H in hydrogen, [H][H] 435; ΔH 732 - 678 = 54 kJ/mol